Tautomers, calculated (gas phase, 298.15 K, ±1.7 kJ/mol):

tautomer A	tautomer B	ΔH (A to B) (kJ/mol)	ΔG (A to B) (kJ/mol)
CCC=CC=C(O)OC	CCC=CCC(=O)OC	-84.7	-85.2
CSCC(O)=NCF	CSCC(=O)NCF	-60.8	-61.5
CSC=C(O)NCF	CSCC(=O)NCF	-86.2	-86.4
O=C1CC=C(CCO)S1	OCCc1ccc(O)s1	23.6	24.2
CN=C(O)C(=N)C(C)O	CNC(=O)C(N)C(C)=O	-77.8	-83.0
CN=C(O)C(N)C(C)=O	CNC(=O)C(N)C(C)=O	-56.2	-58.7
C=C(O)C(N)C(=O)NC	CNC(=O)C(N)C(C)=O	-44.8	-49.7
CNC(O)=C(N)C(C)=O	CNC(=O)C(N)C(C)=O	-23.9	-25.4
C=C(O)NCPF	CC(=O)NCPF	-104.0	-107.5
CC(O)=NCPF	CC(=O)NCPF	-56.3	-60.5
C#CCN=C(O)COC	C#CCNC(=O)COC	-61.1	-64.6
C#CCNC(O)=COC	C#CCNC(=O)COC	-105.4	-107.3
CC(=CO)CC(C)C	CC(C)CC(C)C=O	-27.8	-29.0
OC=C(O)C=CCF	O=C(C=CCF)CO	-31.8	-28.8
O=CC(O)C=CCF	O=C(C=CCF)CO	-24.4	-25.3
C#CC1CCC1=C(N)O	C#CC1CCC1C(N)=O	-101.0	-101.1
C#CC1CCC1C(=N)O	C#CC1CCC1C(N)=O	-49.7	-51.6
CC(CCC#N)=C(O)O	CC(CCC#N)C(=O)O	-98.7	-98.6
NCOC(O)=C(N)C=O	NCOC(=O)C(N)C=O	-48.5	-49.2
N=C(CO)C(=O)OCN	NCOC(=O)C(N)C=O	-26.4	-25.6
N=C(C=O)C(O)OCN	NCOC(=O)C(N)C=O	-87.9	-88.2
NCOC(=O)C(N)=CO	NCOC(=O)C(N)C=O	12.6	10.4
CCC=C(O)OCCC	CCCOC(=O)CCC	-107.5	-106.1